Calculated conformers (isolated molecules, atoms numbered as in the SMILES, hydrogens last, ±0.1 kcal/mol):

**NS(=O)(=O)[C@@]12CCC[C@@H](F)[C@H]1N[C@H](C(F)F)CC2**

conformer,shape,ΔE (kcal/mol)
1,H19-N1-S2-O3 -177°; N1-S2-C5-C6 -140°; N12-C13-C14-F15 -68°; S2 on C5 axial; C18 on C5 equatorial; F10 on C9 axial; N12 on C11 equatorial; S2 on C5 axial; C6 on C5 equatorial; C9 on C11 equatorial; C14 on C13 axial,0.00
2,H19-N1-S2-O3 -168°; N1-S2-C5-C6 -138°; N12-C13-C14-F15 50°; S2 on C5 axial; C18 on C5 equatorial; F10 on C9 axial; N12 on C11 equatorial; S2 on C5 axial; C6 on C5 equatorial; C9 on C11 equatorial; C14 on C13 axial; hydrogen bond N1-H···N12 2.24 Å,0.01
3,H19-N1-S2-O3 29°; N1-S2-C5-C6 -49°; N12-C13-C14-F15 -70°; hydrogen bond N12-H···O3 2.22 Å,0.22
4,H19-N1-S2-O3 68°; N1-S2-C5-C6 -161°; N12-C13-C14-F15 169°; S2 on C5 axial; C18 on C5 equatorial; F10 on C9 axial; N12 on C11 equatorial; S2 on C5 axial; C6 on C5 equatorial; C9 on C11 equatorial; C14 on C13 axial,2.37
5,H19-N1-S2-O3 -100°; N1-S2-C5-C6 -47°; N12-C13-C14-F15 50°; S2 on C5 axial; C18 on C5 equatorial; F10 on C9 axial; N12 on C11 equatorial; S2 on C5 axial; C6 on C5 equatorial; C9 on C11 equatorial; C14 on C13 axial,2.87

**NS(=O)(=O)[C@@]12CCC[C@@H]1NCC2**

conformer,shape,ΔE (kcal/mol)
1,H13-N1-S2-O3 133°; N1-S2-C5-C6 59°,0.00
2,H13-N1-S2-O3 127°; N1-S2-C5-C6 -63°,0.31
3,H13-N1-S2-O3 -127°; N1-S2-C5-C6 -64°,1.04
4,H13-N1-S2-O3 128°; N1-S2-C5-C6 -173°,2.34

**NS(=O)(=O)[C@@]12CCC[C@H]1NCC2**

conformer,shape,ΔE (kcal/mol)
1,H13-N1-S2-O3 125°; N1-S2-C5-C6 74°,0.00
2,H13-N1-S2-O3 -73°; N1-S2-C5-C6 -171°; hydrogen bond N1-H···N10 2.16 Å,0.68
3,H13-N1-S2-O3 80°; N1-S2-C5-C6 -178°,1.28
4,H13-N1-S2-O3 -125°; N1-S2-C5-C6 -41°; hydrogen bond N10-H···O3 2.21 Å,1.77
5,H13-N1-S2-O3 131°; N1-S2-C5-C6 65°,3.74

**NS(=O)(=O)[C@@]12CCC[C@@H]1O[C@@H](/C(=N/O)OC(F)(F)F)C2**

conformer,shape,ΔE (kcal/mol)
1,H21-N1-S2-O3 -124°; N1-S2-C5-C6 58°; O10-C11-C12-N13 2°; C12-N13-O14-H31 -177°; C11-C12-O15-C16 58°,0.00
2,H21-N1-S2-O3 -8°; N1-S2-C5-C6 176°; O10-C11-C12-N13 -3°; C12-N13-O14-H31 175°; C11-C12-O15-C16 120°,0.05
3,H21-N1-S2-O3 42°; N1-S2-C5-C6 177°; O10-C11-C12-N13 0°; C12-N13-O14-H31 176°; C11-C12-O15-C16 60°,0.12
4,H21-N1-S2-O3 12°; N1-S2-C5-C6 -175°; O10-C11-C12-N13 160°; C12-N13-O14-H31 -1°; C11-C12-O15-C16 -57°,1.52
5,H21-N1-S2-O3 -2°; N1-S2-C5-C6 61°; O10-C11-C12-N13 172°; C12-N13-O14-H31 178°; C11-C12-O15-C16 -70°,1.74

**NS(=O)(=O)[C@@]12CCC[C@@H]1O[C@H](/C(=N/O)OC(F)(F)F)C2**

conformer,shape,ΔE (kcal/mol)
1,H21-N1-S2-O3 7°; N1-S2-C5-C6 59°; O10-C11-C12-N13 123°; C12-N13-O14-H31 178°; C11-C12-O15-C16 106°,0.00
2,H21-N1-S2-O3 -130°; N1-S2-C5-C6 -64°; O10-C11-C12-N13 123°; C12-N13-O14-H31 179°; C11-C12-O15-C16 105°,0.16
3,H21-N1-S2-O3 -132°; N1-S2-C5-C6 179°; O10-C11-C12-N13 123°; C12-N13-O14-H31 179°; C11-C12-O15-C16 107°,0.36
4,H21-N1-S2-O3 6°; N1-S2-C5-C6 60°; O10-C11-C12-N13 0°; C12-N13-O14-H31 -177°; C11-C12-O15-C16 -118°,3.31

**NS(=O)(=O)[C@@]12CCC[C@@H]1c1c(csc1F)CC2**

conformer,shape,ΔE (kcal/mol)
1,H18-N1-S2-O3 127°; N1-S2-C5-C6 59°,0.00
2,H18-N1-S2-O3 125°; N1-S2-C5-C6 -50°,0.01
3,H18-N1-S2-O3 1°; N1-S2-C5-C6 68°,0.25
4,H18-N1-S2-O3 125°; N1-S2-C5-C6 -165°,0.46
5,H18-N1-S2-O3 3°; N1-S2-C5-C6 -61°,0.55